# Heats of reaction (computed, gas phase, 298.15 K, from a machine-learned potential, ±0.6 kcal/mol)

reaction: ΔH (kcal/mol); Gibbs energy of reaction (kcal/mol)
CC(C)CC=CC(=O)O + BrBr = CC(C)CC(Br)C(Br)C(=O)O: -23.2; -11.3
CC(C)CC=CCC#N + [H][H] = CC(C)CCCCC#N: -28.3; -19.5
CC(C)CC=CCN + O = CC(C)CC(O)CCN: -11.6; 0.8
CC(C)CC=CF + ClCl = CC(C)C(Cl)C=CF + Cl: -29.6; -28.8
CC(C)CC=CN(C)C + C = C=CN(C)C + CCC(C)C: 4.3; 2.4
CC(C)CC=CN=[N+]=[N-] + ClCl = CC(C)C(Cl)C=CN=[N+]=[N-] + Cl: -30.0; -29.1
CC(C)CC=C[N+](=O)[O-] + Br = CC(C)CCC(Br)[N+](=O)[O-]: -12.1; -1.2
CC=CC#N + O = CC=CC(N)=O: -17.0; -6.8
CC=CC(=O)O + Br = CCC(Br)C(=O)O: -11.3; -0.6
CC=CC(C)(C)C + Br = CCC(Br)C(C)(C)C: -16.2; -5.1
CC=CC1CC1 + Br = CC(Br)CC1CC1: -18.0; -7.0
CC=CCC(C)C + Br = CCC(Br)CC(C)C: -17.5; -6.1